## Conformers of C=C[C@H](O)N/C=C/CO (calculated, isolated molecules, atoms numbered as in the SMILES, hydrogens last, from a machine-learned potential, ±0.1 kcal/mol)

| conformer | shape | ΔE (kcal/mol) |
| --- | --- | --- |
| 1 | C1-C2-C3-O4 1°; C2-C3-O4-H14 -177°; C2-C3-N5-C6 -174°; C3-N5-C6-C7 16°; C6-C7-C8-O9 -111° | 0.00 |
| 2 | C1-C2-C3-O4 1°; C2-C3-O4-H14 -177°; C2-C3-N5-C6 -174°; C3-N5-C6-C7 16°; C6-C7-C8-O9 118° | 0.00 |
| 3 | C1-C2-C3-O4 7°; C2-C3-O4-H14 64°; C2-C3-N5-C6 -170°; C3-N5-C6-C7 -152°; C6-C7-C8-O9 -116° | 1.53 |
| 4 | C1-C2-C3-O4 -120°; C2-C3-O4-H14 -79°; C2-C3-N5-C6 -160°; C3-N5-C6-C7 -19°; C6-C7-C8-O9 -116° | 1.60 |
| 5 | C1-C2-C3-O4 -130°; C2-C3-O4-H14 -175°; C2-C3-N5-C6 -76°; C3-N5-C6-C7 -14°; C6-C7-C8-O9 -117° | 1.84 |